Effects of one substituent, computed (gas phase, 298.15 K, ±2 kJ/mol):

Bond dissociation enthalpy

| substituent | molecule | product | bond dissociation enthalpy (kJ/mol) |
| --- | --- | --- | --- |
| H | Clc1cc2ccccc2[nH]1 | Clc1cc2cc[c]cc2[nH]1 + [H] | 473.1 |
| cyano | N#Cc1cccc2cc(Cl)[nH]c12 | N#Cc1[c]ccc2cc(Cl)[nH]c12 + [H] | 480.7 |
| benzyl | Clc1cc2cccc(Cc3ccccc3)c2[nH]1 | Clc1cc2cc[c]c(Cc3ccccc3)c2[nH]1 + [H] | 473.1 |
| isopropyl | CC(C)c1cccc2cc(Cl)[nH]c12 | CC(C)c1[c]ccc2cc(Cl)[nH]c12 + [H] | 470.0 |
| chloro | Clc1cc2cccc(Cl)c2[nH]1 | Clc1cc2cc[c]c(Cl)c2[nH]1 + [H] | 480.5 |
| hydroxy | Oc1cccc2cc(Cl)[nH]c12 | Oc1[c]ccc2cc(Cl)[nH]c12 + [H] | 476.7 |
| cyclopropyl | Clc1cc2cccc(C3CC3)c2[nH]1 | Clc1cc2cc[c]c(C3CC3)c2[nH]1 + [H] | 474.3 |
| methylthio | CSc1cccc2cc(Cl)[nH]c12 | CSc1[c]ccc2cc(Cl)[nH]c12 + [H] | 476.3 |
| carbamoyl | NC(=O)c1cccc2cc(Cl)[nH]c12 | NC(=O)c1[c]ccc2cc(Cl)[nH]c12 + [H] | 465.7 |
| aminomethyl | NCc1cccc2cc(Cl)[nH]c12 | NCc1[c]ccc2cc(Cl)[nH]c12 + [H] | 473.0 |
| amino | Nc1cccc2cc(Cl)[nH]c12 | Nc1[c]ccc2cc(Cl)[nH]c12 + [H] | 475.4 |
| bromo | Clc1cc2cccc(Br)c2[nH]1 | Clc1cc2cc[c]c(Br)c2[nH]1 + [H] | 478.7 |
| formyl | O=Cc1cccc2cc(Cl)[nH]c12 | O=Cc1[c]ccc2cc(Cl)[nH]c12 + [H] | 476.4 |
| ethyl | CCc1cccc2cc(Cl)[nH]c12 | CCc1[c]ccc2cc(Cl)[nH]c12 + [H] | 472.7 |
| acetyl | CC(=O)c1cccc2cc(Cl)[nH]c12 | CC(=O)c1[c]ccc2cc(Cl)[nH]c12 + [H] | 470.7 |
| dimethylamino | CN(C)c1cccc2cc(Cl)[nH]c12 | CN(C)c1[c]ccc2cc(Cl)[nH]c12 + [H] | 467.7 |
| methoxy | COc1cccc2cc(Cl)[nH]c12 | COc1[c]ccc2cc(Cl)[nH]c12 + [H] | 474.4 |
| fluoro | Fc1cccc2cc(Cl)[nH]c12 | Fc1[c]ccc2cc(Cl)[nH]c12 + [H] | 483.4 |
| tert-butyl | CC(C)(C)c1cccc2cc(Cl)[nH]c12 | CC(C)(C)c1[c]ccc2cc(Cl)[nH]c12 + [H] | 465.8 |
| ethynyl | C#Cc1cccc2cc(Cl)[nH]c12 | C#Cc1[c]ccc2cc(Cl)[nH]c12 + [H] | 478.6 |
| hydroxymethyl | OCc1cccc2cc(Cl)[nH]c12 | OCc1[c]ccc2cc(Cl)[nH]c12 + [H] | 473.6 |
| carboxy | O=C(O)c1cccc2cc(Cl)[nH]c12 | O=C(O)c1[c]ccc2cc(Cl)[nH]c12 + [H] | 478.4 |
| acetoxy | CC(=O)Oc1cccc2cc(Cl)[nH]c12 | CC(=O)Oc1[c]ccc2cc(Cl)[nH]c12 + [H] | 482.4 |
| phenyl | Clc1cc2cccc(-c3ccccc3)c2[nH]1 | Clc1cc2cc[c]c(-c3ccccc3)c2[nH]1 + [H] | 474.1 |
| trifluoromethyl | FC(F)(F)c1cccc2cc(Cl)[nH]c12 | FC(F)(F)c1[c]ccc2cc(Cl)[nH]c12 + [H] | 478.2 |
| nitro | O=[N+]([O-])c1cccc2cc(Cl)[nH]c12 | O=[N+]([O-])c1[c]ccc2cc(Cl)[nH]c12 + [H] | 484.9 |
| acetamido | CC(=O)Nc1cccc2cc(Cl)[nH]c12 | CC(=O)Nc1[c]ccc2cc(Cl)[nH]c12 + [H] | 474.7 |
| methoxycarbonyl | COC(=O)c1cccc2cc(Cl)[nH]c12 | COC(=O)c1[c]ccc2cc(Cl)[nH]c12 + [H] | 477.8 |
| mercapto | Sc1cccc2cc(Cl)[nH]c12 | Sc1[c]ccc2cc(Cl)[nH]c12 + [H] | 477.0 |
| vinyl | C=Cc1cccc2cc(Cl)[nH]c12 | C=Cc1[c]ccc2cc(Cl)[nH]c12 + [H] | 474.0 |
| methylsulfonyl | CS(=O)(=O)c1cccc2cc(Cl)[nH]c12 | CS(=O)(=O)c1[c]ccc2cc(Cl)[nH]c12 + [H] | 480.2 |

| substituent | molecule | product | bond dissociation enthalpy (kJ/mol) |
| --- | --- | --- | --- |
| nitro | NCC(O)C(=O)OC[N+](=O)[O-] | NCC([O])C(=O)OC[N+](=O)[O-] + [H] | 459.6 |
| ethynyl | C#CCOC(=O)C(O)CN | C#CCOC(=O)C([O])CN + [H] | 461.4 |
| benzyl | NCC(O)C(=O)OCCc1ccccc1 | NCC([O])C(=O)OCCc1ccccc1 + [H] | 455.0 |
| bromo | NCC(O)C(=O)OCBr | NCC([O])C(=O)OCBr + [H] | 452.1 |
| trifluoromethyl | NCC(O)C(=O)OCC(F)(F)F | NCC([O])C(=O)OCC(F)(F)F + [H] | 456.3 |
| hydroxymethyl | NCC(O)C(=O)OCCO | NCC([O])C(=O)OCCO + [H] | 466.6 |
| ethyl | CCCOC(=O)C(O)CN | CCCOC(=O)C([O])CN + [H] | 457.0 |
| isopropyl | CC(C)COC(=O)C(O)CN | CC(C)COC(=O)C([O])CN + [H] | 459.1 |
| methylthio | CSCOC(=O)C(O)CN | CSCOC(=O)C([O])CN + [H] | 451.7 |
| phenyl | NCC(O)C(=O)OCc1ccccc1 | NCC([O])C(=O)OCc1ccccc1 + [H] | 459.4 |
| carboxy | NCC(O)C(=O)OCC(=O)O | NCC([O])C(=O)OCC(=O)O + [H] | 454.4 |
| tert-butyl | CC(C)(C)COC(=O)C(O)CN | CC(C)(C)COC(=O)C([O])CN + [H] | 460.0 |
| acetyl | CC(=O)COC(=O)C(O)CN | CC(=O)COC(=O)C([O])CN + [H] | 452.3 |
| methoxycarbonyl | COC(=O)COC(=O)C(O)CN | COC(=O)COC(=O)C([O])CN + [H] | 460.4 |
| cyclopropyl | NCC(O)C(=O)OCC1CC1 | NCC([O])C(=O)OCC1CC1 + [H] | 457.8 |
| fluoro | NCC(O)C(=O)OCF | NCC([O])C(=O)OCF + [H] | 456.6 |
| mercapto | NCC(O)C(=O)OCS | NCC([O])C(=O)OCS + [H] | 465.5 |
| H | COC(=O)C(O)CN | COC(=O)C([O])CN + [H] | 457.9 |
| dimethylamino | CN(C)COC(=O)C(O)CN | CN(C)COC(=O)C([O])CN + [H] | 458.0 |
| methyl | CCOC(=O)C(O)CN | CCOC(=O)C([O])CN + [H] | 459.8 |
| cyano | N#CCOC(=O)C(O)CN | N#CCOC(=O)C([O])CN + [H] | 461.5 |
| carbamoyl | NCC(O)C(=O)OCC(N)=O | NCC([O])C(=O)OCC(N)=O + [H] | 471.8 |
| aminomethyl | NCCOC(=O)C(O)CN | NCCOC(=O)C([O])CN + [H] | 459.6 |
| amino | NCOC(=O)C(O)CN | NCOC(=O)C([O])CN + [H] | 456.9 |
| hydroxy | NCC(O)C(=O)OCO | NCC([O])C(=O)OCO + [H] | 462.3 |
| acetoxy | CC(=O)OCOC(=O)C(O)CN | CC(=O)OCOC(=O)C([O])CN + [H] | 461.6 |
| formyl | NCC(O)C(=O)OCC=O | NCC([O])C(=O)OCC=O + [H] | 459.8 |
| methoxy | COCOC(=O)C(O)CN | COCOC(=O)C([O])CN + [H] | 462.4 |
| methylsulfonyl | CS(=O)(=O)COC(=O)C(O)CN | CS(=O)(=O)COC(=O)C([O])CN + [H] | 463.6 |
| vinyl | C=CCOC(=O)C(O)CN | C=CCOC(=O)C([O])CN + [H] | 459.4 |
| chloro | NCC(O)C(=O)OCCl | NCC([O])C(=O)OCCl + [H] | 458.2 |
| acetamido | CC(=O)NCOC(=O)C(O)CN | CC(=O)NCOC(=O)C([O])CN + [H] | 456.3 |

Exchange of chlorine for hydroxyl with O

| substituent | molecule | product | reaction enthalpy (kJ/mol) |
| --- | --- | --- | --- |
| dimethylamino | CN(C)CC(Cl)[Si](C)(C)C | CN(C)CC(O)[Si](C)(C)C + Cl | 27.2 |
| methoxymethyl | COCCC(Cl)[Si](C)(C)C | COCCC(O)[Si](C)(C)C + Cl | 33.3 |
| H | CC(Cl)[Si](C)(C)C | CC(O)[Si](C)(C)C + Cl | 38.5 |
| methyl | CCC(Cl)[Si](C)(C)C | CCC(O)[Si](C)(C)C + Cl | 40.0 |
| carbamoyl | C[Si](C)(C)C(Cl)CC(N)=O | C[Si](C)(C)C(O)CC(N)=O + Cl | 27.0 |
| 4-nitrophenyl | C[Si](C)(C)C(Cl)Cc1ccc([N+](=O)[O-])cc1 | C[Si](C)(C)C(O)Cc1ccc([N+](=O)[O-])cc1 + Cl | 32.8 |
| 4-(trifluoromethyl)phenyl | C[Si](C)(C)C(Cl)Cc1ccc(C(F)(F)F)cc1 | C[Si](C)(C)C(O)Cc1ccc(C(F)(F)F)cc1 + Cl | 31.8 |
| 4-chlorophenyl | C[Si](C)(C)C(Cl)Cc1ccc(Cl)cc1 | C[Si](C)(C)C(O)Cc1ccc(Cl)cc1 + Cl | 32.2 |
| 4-aminophenyl | C[Si](C)(C)C(Cl)Cc1ccc(N)cc1 | C[Si](C)(C)C(O)Cc1ccc(N)cc1 + Cl | 33.3 |